Geometry and vibrations, computed (isolated molecules, Å, at the energy minimum)

**N[C@H]1C[C@@H](C=O)C(=O)O1, C5H7NO3**

Vibrational wavenumbers, cm⁻¹: 86, 110, 125, 229, 253, 374, 401, 480, 494, 602, 665, 714, 763, 783, 817, 876, 916, 956, 1016, 1026, 1096, 1157, 1166, 1202, 1225, 1315, 1332, 1354, 1393, 1412, 1452, 1493, 1669, 1771, 1830, 2987, 3092, 3103, 3129, 3156, 3519, 3624
Zero-point energy: 329.9 kJ/mol
Entropy at 298.15 K (vibrations below 60 cm^-1 counted as 60): 371.6 J/(mol K)
Rotational constants (GHz): 2.002, 1.904, 1.263

16
C5H7NO3
N -1.228 -1.002 1.312
C 0.157 -0.817 1.096
C 0.538 -0.986 -0.377
C 0.622 0.435 -0.901
C -0.654 0.961 -1.525
O -1.708 0.375 -1.483
C 0.865 1.278 0.352
O 1.189 2.430 0.381
O 0.627 0.536 1.443
H -1.506 -0.754 2.250
H -1.796 -0.512 0.633
H 0.718 -1.463 1.763
H -0.204 -1.587 -0.896
H 1.509 -1.469 -0.457
H 1.440 0.624 -1.593
H -0.569 1.951 -1.999

**N[C@H]1C[C@H](Cc2ccccc2)OC1=O, C11H13NO2**

Vibrational wavenumbers, cm⁻¹: 51, 59, 70, 121, 130, 233, 250, 260, 283, 362, 391, 416, 442, 502, 528, 575, 618, 629, 706, 716, 743, 766, 800, 844, 865, 870, 912, 929, 936, 992, 995, 1009, 1012, 1020, 1050, 1055, 1070, 1108, 1148, 1174, 1180, 1199, 1202, 1221, 1236, 1263, 1316, 1323, 1335, 1348, 1364, 1382, 1406, 1427, 1481, 1489, 1496, 1534, 1631, 1654, 1668, 1841, 3046, 3057, 3069, 3091, 3097, 3132, 3168, 3183, 3190, 3200, 3210, 3491, 3575
Zero-point energy: 593.0 kJ/mol
Entropy at 298.15 K (vibrations below 60 cm^-1 counted as 60): 454.7 J/(mol K)
Rotational constants (GHz): 1.066, 0.565, 0.532

27
C11H13NO2
N 0.263 -3.078 0.587
C 0.316 -1.729 0.063
C 1.685 -1.078 0.189
C 1.756 -0.134 -1.014
C 1.357 1.315 -0.738
C 0.019 1.448 -0.068
C -1.159 1.341 -0.810
C -2.398 1.370 -0.181
C -2.477 1.511 1.201
C -1.311 1.639 1.948
C -0.073 1.610 1.315
O 0.858 -0.700 -1.995
C 0.024 -1.604 -1.429
O -0.799 -2.203 -2.059
H 0.904 -3.672 0.074
H -0.661 -3.461 0.430
H -0.441 -1.133 0.576
H 1.825 -0.560 1.134
H 2.453 -1.847 0.103
H 2.742 -0.141 -1.475
H 1.357 1.844 -1.692
H 2.135 1.760 -0.116
H -1.101 1.221 -1.884
H -3.300 1.277 -0.769
H -3.440 1.531 1.690
H -1.365 1.762 3.020
H 0.832 1.711 1.901

**N[C@H]1C[C@@H](Cc2ccccc2)OC1=O, C11H13NO2**

Vibrational wavenumbers, cm⁻¹: 50, 65, 83, 104, 128, 240, 261, 276, 296, 369, 381, 415, 448, 498, 520, 612, 628, 635, 715, 718, 728, 763, 797, 829, 866, 884, 922, 935, 948, 964, 994, 1010, 1019, 1021, 1050, 1060, 1084, 1109, 1142, 1171, 1174, 1201, 1208, 1220, 1236, 1278, 1293, 1328, 1335, 1341, 1365, 1386, 1405, 1423, 1482, 1488, 1500, 1533, 1629, 1653, 1662, 1837, 3046, 3075, 3082, 3091, 3098, 3137, 3170, 3185, 3192, 3201, 3211, 3480, 3566
Zero-point energy: 593.6 kJ/mol
Entropy at 298.15 K (vibrations below 60 cm^-1 counted as 60): 451.8 J/(mol K)
Rotational constants (GHz): 1.102, 0.611, 0.561

27
C11H13NO2
N -0.903 1.154 1.682
C -1.103 1.851 0.421
C 0.194 2.117 -0.342
C 0.066 1.328 -1.656
C 0.966 0.098 -1.764
C 0.814 -0.852 -0.608
C 1.745 -0.869 0.432
C 1.570 -1.700 1.534
C 0.455 -2.528 1.610
C -0.474 -2.529 0.573
C -0.294 -1.700 -0.529
O -1.308 0.901 -1.743
C -1.965 1.079 -0.575
O -3.071 0.659 -0.392
H -0.444 0.264 1.518
H -1.807 0.942 2.086
H -1.631 2.779 0.638
H 1.051 1.791 0.243
H 0.312 3.177 -0.550
H 0.238 1.965 -2.522
H 1.999 0.446 -1.830
H 0.729 -0.407 -2.701
H 2.615 -0.227 0.378
H 2.299 -1.697 2.332
H 0.314 -3.171 2.466
H -1.341 -3.171 0.623
H -1.024 -1.699 -1.326

**N[C@H]1C[C@H](Cl)OC1=O, C4H6ClNO2**

Vibrational wavenumbers, cm⁻¹: 94, 104, 226, 263, 306, 368, 407, 534, 593, 678, 729, 767, 805, 908, 961, 989, 1014, 1087, 1134, 1165, 1203, 1254, 1296, 1321, 1340, 1369, 1428, 1491, 1672, 1871, 3055, 3069, 3164, 3166, 3500, 3584
Zero-point energy: 280.6 kJ/mol
Entropy at 298.15 K (vibrations below 60 cm^-1 counted as 60): 360.6 J/(mol K)
Rotational constants (GHz): 3.010, 1.288, 1.054

14
C4H6ClNO2
N -0.171 -1.911 -0.651
C -0.254 -0.698 0.127
C 1.038 0.099 0.186
C 0.525 1.500 0.473
Cl 0.299 1.747 2.234
O -0.719 1.602 -0.183
C -1.238 0.349 -0.391
O -2.286 0.177 -0.930
H 0.036 -1.691 -1.617
H -1.069 -2.377 -0.652
H -0.574 -0.952 1.140
H 1.514 0.096 -0.797
H 1.747 -0.252 0.928
H 1.153 2.313 0.134

**N[C@H]1C[C@@H](F)C(=O)O1, C4H6FNO2**

Vibrational wavenumbers, cm⁻¹: 99, 124, 253, 332, 372, 423, 469, 502, 679, 731, 770, 823, 852, 910, 926, 980, 1020, 1062, 1152, 1177, 1221, 1275, 1326, 1350, 1363, 1393, 1453, 1480, 1676, 1855, 3086, 3136, 3146, 3158, 3522, 3617
Zero-point energy: 285.4 kJ/mol
Entropy at 298.15 K (vibrations below 60 cm^-1 counted as 60): 347.0 J/(mol K)
Rotational constants (GHz): 2.993, 2.077, 1.608

14
C4H6FNO2
N -1.186 0.736 1.286
C -1.023 0.271 -0.044
C 0.241 0.826 -0.701
C 1.272 -0.223 -0.382
F 1.791 -0.009 0.893
C 0.446 -1.510 -0.316
O 0.849 -2.632 -0.395
O -0.850 -1.184 -0.138
H -0.357 0.576 1.843
H -1.976 0.299 1.737
H -1.926 0.473 -0.609
H 0.507 1.808 -0.321
H 0.107 0.878 -1.780
H 2.104 -0.308 -1.073

**N[C@H]1C[C@H](F)OC1=O, C4H6FNO2**

Vibrational wavenumbers, cm⁻¹: 100, 123, 229, 266, 351, 410, 475, 558, 603, 722, 794, 813, 895, 909, 971, 1026, 1051, 1125, 1144, 1180, 1218, 1264, 1318, 1344, 1389, 1402, 1432, 1490, 1672, 1874, 3064, 3075, 3149, 3160, 3499, 3583
Zero-point energy: 285.2 kJ/mol
Entropy at 298.15 K (vibrations below 60 cm^-1 counted as 60): 350.0 J/(mol K)
Rotational constants (GHz): 3.294, 1.895, 1.375

14
C4H6FNO2
N -0.329 1.639 1.120
C 0.282 0.647 0.269
C 0.053 -0.790 0.711
C 0.207 -1.543 -0.594
F 1.539 -1.795 -0.825
O -0.261 -0.690 -1.607
C -0.230 0.610 -1.171
O -0.593 1.519 -1.849
H -1.335 1.528 1.117
H -0.144 2.563 0.752
H 1.353 0.848 0.211
H -0.967 -0.906 1.079
H 0.747 -1.144 1.465
H -0.322 -2.487 -0.677